# Bond dissociation enthalpies, calculated (gas phase, 298.15 K, from a machine-learned potential, ±2 kJ/mol)

## O=CCC(Cl)CC=O

bond  radicals formed                           bond dissociation enthalpy (kJ/mol)
C-C   [CH2]C=O + O=CC[CH]Cl                     337.2
C-C   [CH]=O (formyl radical) + [CH2]C(Cl)CC=O  345.5
C-Cl  O=CC[CH]CC=O + [Cl] (chlorine atom)       346.7
C-H   O=[C]CC(Cl)CC=O + [H] (hydrogen atom)     374.5
C-H   O=C[CH]C(Cl)CC=O + [H] (hydrogen atom)    386.5
C-H   O=CC[C](Cl)CC=O + [H] (hydrogen atom)     400.3

## O=CCC(F)CO

bond  radicals formed                          bond dissociation enthalpy (kJ/mol)
C-C   [CH]=O (formyl radical) + [CH2]C(F)CO    351.8
C-C   [CH2]C=O + OC[CH]F                       358.5
C-H   O=[C]CC(F)CO + [H] (hydrogen atom)       376.6
C-C   O=CC[CH]F + [CH2]O                       377.4
C-H   O=C[CH]C(F)CO + [H] (hydrogen atom)      390.1
C-O   [CH2]C(F)CC=O + [OH] (hydroxyl radical)  402.7
C-H   O=CCC(F)[CH]O + [H] (hydrogen atom)      404.4
C-H   O=CC[C](F)CO + [H] (hydrogen atom)       418.4
O-H   [O]CC(F)CC=O + [H] (hydrogen atom)       445.9
C-F   O=CC[CH]CO + [F] (fluorine atom)         475.6

## O=CCC(O)CCc1ccccc1

bond  radicals formed                                 bond dissociation enthalpy (kJ/mol)
C-C   [CH2]C(O)CC=O + [CH2]c1ccccc1 (benzyl radical)  332.3
C-C   [CH2]C=O + O[CH]CCc1ccccc1                      343.2
C-C   [CH]=O (formyl radical) + [CH2]C(O)CCc1ccccc1   360.6
C-C   O=CC[CH]O + [CH2]Cc1ccccc1                      368.7
C-H   O=[C]CC(O)CCc1ccccc1 + [H] (hydrogen atom)      376.4
C-H   O=CCC(O)C[CH]c1ccccc1 + [H] (hydrogen atom)     377.7
C-H   O=C[CH]C(O)CCc1ccccc1 + [H] (hydrogen atom)     387.1
C-H   O=CC[C](O)CCc1ccccc1 + [H] (hydrogen atom)      394.4
C-O   O=CC[CH]CCc1ccccc1 + [OH] (hydroxyl radical)    412.1
C-H   O=CCC(O)[CH]Cc1ccccc1 + [H] (hydrogen atom)     421.1
C-C   [CH2]CC(O)CC=O + [c]1ccccc1 (phenyl radical)    432.8
O-H   [O]C(CC=O)CCc1ccccc1 + [H] (hydrogen atom)      453.0
C-H   O=CCC(O)CCc1c[c]ccc1 + [H] (hydrogen atom)      470.6
C-H   O=CCC(O)CCc1cc[c]cc1 + [H] (hydrogen atom)      472.2
C-H   O=CCC(O)CCc1[c]cccc1 + [H] (hydrogen atom)      472.8

## O=CCC([SiH3])CCc1ccccc1

bond  radicals formed                                      bond dissociation enthalpy (kJ/mol)
C-C   [CH2]C([SiH3])CC=O + [CH2]c1ccccc1 (benzyl radical)  315.1
C-C   [CH2]C=O + [SiH3][CH]CCc1ccccc1                      324.9
C-C   [CH]=O (formyl radical) + [CH2]C([SiH3])CCc1ccccc1   336.1
C-Si  O=CC[CH]CCc1ccccc1 + [SiH3]                          345.4
C-C   O=CC[CH][SiH3] + [CH2]Cc1ccccc1                      353.0
C-H   O=C[CH]C([SiH3])CCc1ccccc1 + [H] (hydrogen atom)     366.7
C-H   O=CCC([SiH3])C[CH]c1ccccc1 + [H] (hydrogen atom)     368.0
C-H   O=[C]CC([SiH3])CCc1ccccc1 + [H] (hydrogen atom)      372.4
Si-H  O=CCC([SiH2])CCc1ccccc1 + [H] (hydrogen atom)        385.8
C-H   O=CC[C]([SiH3])CCc1ccccc1 + [H] (hydrogen atom)      393.5
C-H   O=CCC([SiH3])[CH]Cc1ccccc1 + [H] (hydrogen atom)     402.2
C-C   [CH2]CC([SiH3])CC=O + [c]1ccccc1 (phenyl radical)    430.2
C-H   O=CCC([SiH3])CCc1c[c]ccc1 + [H] (hydrogen atom)      470.9
C-H   O=CCC([SiH3])CCc1[c]cccc1 + [H] (hydrogen atom)      471.4
C-H   O=CCC([SiH3])CCc1cc[c]cc1 + [H] (hydrogen atom)      472.1

## O=CCC([SiH3])Cc1ccncc1

bond  radicals formed                                    bond dissociation enthalpy (kJ/mol)
C-C   O=CC[CH][SiH3] + [CH2]c1ccncc1                     307.0
C-C   [CH2]C=O + [SiH3][CH]Cc1ccncc1                     330.9
C-C   [CH]=O (formyl radical) + [CH2]C([SiH3])Cc1ccncc1  342.2
C-Si  O=CC[CH]Cc1ccncc1 + [SiH3]                         344.8
C-H   O=CCC([SiH3])[CH]c1ccncc1 + [H] (hydrogen atom)    364.2
C-H   O=C[CH]C([SiH3])Cc1ccncc1 + [H] (hydrogen atom)    368.7
C-H   O=[C]CC([SiH3])Cc1ccncc1 + [H] (hydrogen atom)     374.7
Si-H  O=CCC([SiH2])Cc1ccncc1 + [H] (hydrogen atom)       387.5
C-H   O=CC[C]([SiH3])Cc1ccncc1 + [H] (hydrogen atom)     395.8
C-C   [CH2]C([SiH3])CC=O + [c]1ccncc1                    423.0
C-H   O=CCC([SiH3])Cc1c[c]ncc1 + [H] (hydrogen atom)     449.2
C-H   O=CCC([SiH3])Cc1[c]cncc1 + [H] (hydrogen atom)     472.7

## O=CCCCC1CCC1

bond  radicals formed                          bond dissociation enthalpy (kJ/mol)
C-C   [CH2]C=O + [CH2]CC1CCC1                  346.5
C-C   [CH]=O (formyl radical) + [CH2]CCC1CCC1  350.8
C-C   [CH2]CC=O + [CH2]C1CCC1                  369.3
C-H   O=[C]CCCC1CCC1 + [H] (hydrogen atom)     373.1
C-H   O=C[CH]CCC1CCC1 + [H] (hydrogen atom)    376.8
C-C   [CH2]CCC=O + [CH]1CCC1                   377.8
C-H   O=CCC[CH]C1CCC1 + [H] (hydrogen atom)    412.2
C-H   O=CCCC[C]1CCC1 + [H] (hydrogen atom)     412.6
C-H   O=CC[CH]CC1CCC1 + [H] (hydrogen atom)    415.9
C-H   O=CCCCC1C[CH]C1 + [H] (hydrogen atom)    418.7
C-H   O=CCCCC1[CH]CC1 + [H] (hydrogen atom)    419.7

## O=CCCCCC(=O)O

bond  radicals formed                           bond dissociation enthalpy (kJ/mol)
C-C   [CH2]C=O + [CH2]CCC(=O)O                  347.2
C-C   [CH]=O (formyl radical) + [CH2]CCCC(=O)O  350.8
C-C   [CH2]CCC=O + [CH2]C(=O)O                  360.9
C-C   [CH2]CC=O + [CH2]CC(=O)O                  374.0
C-H   O=[C]CCCCC(=O)O + [H] (hydrogen atom)     374.2
C-H   O=C[CH]CCCC(=O)O + [H] (hydrogen atom)    378.8
C-C   [CH2]CCCC=O + O=[C]O                      391.2
C-H   O=CCCC[CH]C(=O)O + [H] (hydrogen atom)    393.1
C-H   O=CCC[CH]CC(=O)O + [H] (hydrogen atom)    412.3
C-H   O=CC[CH]CCC(=O)O + [H] (hydrogen atom)    416.0
O-H   [O]C(=O)CCCCC=O + [H] (hydrogen atom)     457.6
C-O   O=[C]CCCCC=O + [OH] (hydroxyl radical)    459.1

## O=CCCCCCl

bond  radicals formed                       bond dissociation enthalpy (kJ/mol)
C-C   [CH2]C=O + [CH2]CCCl                  348.5
C-C   [CH]=O (formyl radical) + [CH2]CCCCl  351.1
C-Cl  [CH2]CCCC=O + [Cl] (chlorine atom)    357.8
C-C   [CH2]CCC=O + [CH2]Cl                  372.3
C-C   [CH2]CC=O + [CH2]CCl                  373.5
C-H   O=[C]CCCCCl + [H] (hydrogen atom)     374.3
C-H   O=C[CH]CCCCl + [H] (hydrogen atom)    380.5
C-H   O=CCCC[CH]Cl + [H] (hydrogen atom)    407.3
C-H   O=CCC[CH]CCl + [H] (hydrogen atom)    410.2
C-H   O=CC[CH]CCCl + [H] (hydrogen atom)    417.4